**Isomers, computed (gas phase, 298.15 K)**

**C6H5NO4 (±0.2 kcal/mol)**

| isomer | enthalpy above the lowest of these (kcal/mol) |
| --- | --- |
| C=C/C=C(\C=O)C(=O)[N+](=O)[O-] | 0.0 |
| C=C/C=C(/C=O)C(=O)[N+](=O)[O-] | 0.2 |

**C6H11N3O3 (±0.2 kcal/mol)**

| isomer | enthalpy above the lowest of these (kcal/mol) |
| --- | --- |
| O/N=C/[C@H]1CCN[C@@H](/C=N/O)O1 | 0.0 |
| O/N=C\[C@H]1CCN[C@@H](/C=N\O)O1 | 1.0 |
| O/N=C\[C@H]1CCN[C@H](/C=N/O)O1 | 1.8 |
| O/N=C/[C@H]1CCN[C@H](/C=N/O)O1 | 3.1 |

**C9H12O4 (±0.2 kcal/mol)**

| isomer | enthalpy above the lowest of these (kcal/mol) |
| --- | --- |
| COC(=O)/C=C/C(=O)CCC(C)=O | 0.0 |
| COC(=O)/C=C\C(=O)CCC(C)=O | 2.8 |

**C6H12O6S (±0.6 kcal/mol)**

| isomer | enthalpy above the lowest of these (kcal/mol) |
| --- | --- |
| CO[C@](O)(CC(=O)O)CS(C)(=O)=O | 0.0 |
| CO[C@](O)(CS(C)(=O)=O)OC(C)=O | 2.7 |
| CC(=O)OC[C@H](O)[C@H](O)S(C)(=O)=O | 7.3 |
| CS(=O)(=O)COC(=O)OCCCO | 12.7 |
| COC(=O)[C@](O)(CS(C)(=O)=O)OC | 15.1 |
| CC(=O)OCOCOCS(C)(=O)=O | 23.4 |
| COC(=O)COCOCS(C)(=O)=O | 31.3 |

**C8H12O (±0.4 kcal/mol)**

| isomer | enthalpy above the lowest of these (kcal/mol) |
| --- | --- |
| C=C[C@H]1C=CCC[C@@H]1O | 0.0 |
| C#C[C@H]1CCCC[C@@H]1O | 11.2 |
| C=C/C(=C\OC)C1CC1 | 33.2 |
| C#CCC/C=C\CCO | 34.0 |
| CC#C[C@H]1C[C@H]1CCO | 36.2 |
| OCC=C=CC1CCC1 | 38.7 |

**C15H20O3 (±0.3 kcal/mol)**

| isomer | enthalpy above the lowest of these (kcal/mol) |
| --- | --- |
| COC(=O)[C@H]1CCCC[C@H]1C#C[C@H]1CO[C@@H]2C[C@H]12 | 0.0 |
| COC(=O)[C@H]1CCCC[C@H]1C#C[C@@H]1CO[C@H]2C[C@@H]12 | 0.7 |

**C12H14ClFN4O2 (±0.3 kcal/mol)**

| isomer | enthalpy above the lowest of these (kcal/mol) |
| --- | --- |
| C[C@](CF)(c1cc(NO)n[nH]1)[C@@H](Cl)Oc1ccccn1 | 0.0 |
| C[C@](CF)(c1cc(NO)n[nH]1)[C@H](Cl)Oc1ccccn1 | 0.2 |

**C12H18N6OSi (±0.3 kcal/mol)**

| isomer | enthalpy above the lowest of these (kcal/mol) |
| --- | --- |
| C/C(=N\c1nc[nH]n1)c1nc([Si](C)(C)C)ncc1CO | 0.0 |
| C/C(=N/c1nc[nH]n1)c1nc([Si](C)(C)C)ncc1CO | 1.5 |